Computed deprotonation enthalpies of NC(=O)C(=O)C=O (isolated molecules, 298.15 K, machine-learned potential, ±1.8 kJ/mol)

ion formed	atom	deprotonation enthalpy (kJ/mol)
[NH-]C(=O)C(=O)C=O	N	1434